# Calculated tautomers (isolated molecules, 298.15 K, from a machine-learned potential, ±0.6 kcal/mol)

{"tautomer_a": "C=C(O)OCOC(=O)OCS(C)=O", "tautomer_b": "CC(=O)OCOC(=O)OCS(C)=O", "delta_h_a_to_b_kcal_per_mol": -26.4, "delta_g_a_to_b_kcal_per_mol": -26.0, "b_at_equilibrium": ">99"}